**Bond lengths and angles, computed (gas phase, atoms numbered as in the SMILES, hydrogens last)**

CS[C@H](C#N)NC(=O)c1ccccc1:

bond: length (Å)
C1-S2: 1.801
S2-C3: 1.822
C3-C4: 1.467
C4#N5: 1.156
C3-N6: 1.437
N6-C7: 1.371
C7=O8: 1.218
C7-C9: 1.492
C9:C10: 1.394
C10:C11: 1.388
C11:C12: 1.392
C12:C13: 1.390
C13:C14: 1.390
C14:C9: 1.395
C1-H15: 1.087
C1-H16: 1.087
C1-H17: 1.086
C3-H18: 1.089
N6-H19: 1.005
C10-H20: 1.080
C11-H21: 1.080
C12-H22: 1.081
C13-H23: 1.080
C14-H24: 1.082

angle: value (degrees)
C1-S2-C3: 97.9
S2-C3-C4: 107.0
S2-C3-N6: 113.9
C4-C3-N6: 110.7
C3-C4-N5: 178.2
C3-N6-C7: 120.2
N6-C7-O8: 122.0
N6-C7-C9: 115.5
O8-C7-C9: 122.5
C7-C9-C10: 117.3
C7-C9-C14: 122.9
C10-C9-C14: 119.8
C9-C10-C11: 120.1
C10-C11-C12: 120.1

CS[C@H](CN)NC(=O)c1ccccc1:

bond: length (Å)
C1-S2: 1.802
S2-C3: 1.804
C3-C4: 1.533
C4-N5: 1.450
C3-N6: 1.449
N6-C7: 1.359
C7=O8: 1.222
C7-C9: 1.497
C9:C10: 1.395
C10:C11: 1.390
C11:C12: 1.390
C12:C13: 1.392
C13:C14: 1.388
C14:C9: 1.394
C1-H15: 1.087
C1-H16: 1.087
C1-H17: 1.087
C3-H18: 1.091
C4-H19: 1.092
C4-H20: 1.090
N5-H21: 1.012
N5-H22: 1.011
N6-H23: 1.004
C10-H24: 1.082
C11-H25: 1.081
C12-H26: 1.081
C13-H27: 1.081
C14-H28: 1.080

angle: value (degrees)
C1-S2-C3: 99.3
S2-C3-C4: 109.6
S2-C3-N6: 110.1
C4-C3-N6: 111.6
C3-C4-N5: 115.5
C3-N6-C7: 121.0
N6-C7-O8: 121.8
N6-C7-C9: 116.4
O8-C7-C9: 121.8
C7-C9-C10: 123.4
C7-C9-C14: 117.1
C10-C9-C14: 119.5
C9-C10-C11: 120.2
C10-C11-C12: 120.0

CS[C@H](F)NC(=O)c1ccccc1:

bond: length (Å)
C1-S2: 1.801
S2-C3: 1.796
C3-F4: 1.391
C3-N5: 1.412
N5-C6: 1.379
C6=O7: 1.214
C6-C8: 1.493
C8:C9: 1.395
C9:C10: 1.390
C10:C11: 1.390
C11:C12: 1.392
C12:C13: 1.388
C13:C8: 1.394
C1-H14: 1.087
C1-H15: 1.085
C1-H16: 1.087
C3-H17: 1.086
N5-H18: 1.005
C9-H19: 1.082
C10-H20: 1.080
C11-H21: 1.081
C12-H22: 1.080
C13-H23: 1.080

angle: value (degrees)
C1-S2-C3: 98.6
S2-C3-F4: 109.7
S2-C3-N5: 108.3
F4-C3-N5: 110.6
C3-N5-C6: 120.8
N5-C6-O7: 122.1
N5-C6-C8: 115.5
O7-C6-C8: 122.4
C6-C8-C9: 123.0
C6-C8-C13: 117.2
C9-C8-C13: 119.7
C8-C9-C10: 120.1
C9-C10-C11: 120.0
C10-C11-C12: 120.0

CS[C@H](NC(=O)c1ccccc1)C(=O)O:

bond: length (Å)
C1-S2: 1.800
S2-C3: 1.832
C3-N4: 1.429
N4-C5: 1.364
C5=O6: 1.220
C5-C7: 1.494
C7:C8: 1.394
C8:C9: 1.388
C9:C10: 1.392
C10:C11: 1.390
C11:C12: 1.390
C3-C13: 1.513
C13=O14: 1.203
C13-O15: 1.337
C12:C7: 1.395
C1-H16: 1.086
C1-H17: 1.087
C1-H18: 1.087
C3-H19: 1.089
N4-H20: 1.007
C8-H21: 1.080
C9-H22: 1.081
C10-H23: 1.081
C11-H24: 1.081
C12-H25: 1.082
O15-H26: 0.966

angle: value (degrees)
C1-S2-C3: 98.2
S2-C3-N4: 113.8
S2-C3-C13: 106.6
N4-C3-C13: 108.8
C3-N4-C5: 121.0
N4-C5-O6: 122.2
N4-C5-C7: 115.8
O6-C5-C7: 122.1
C5-C7-C8: 117.3
C5-C7-C12: 123.0
C8-C7-C12: 119.7
C7-C8-C9: 120.1
C8-C9-C10: 120.1
C9-C10-C11: 120.0

CS[C@H](NC(=O)c1ccccc1)C1CC1:

bond: length (Å)
C1-S2: 1.801
S2-C3: 1.814
C3-N4: 1.446
N4-C5: 1.359
C5=O6: 1.222
C5-C7: 1.497
C7:C8: 1.394
C8:C9: 1.388
C9:C10: 1.392
C10:C11: 1.390
C11:C12: 1.391
C3-C13: 1.503
C13-C14: 1.499
C14-C15: 1.504
C12:C7: 1.395
C15-C13: 1.502
C1-H16: 1.088
C1-H17: 1.087
C1-H18: 1.088
C3-H19: 1.090
N4-H20: 1.005
C8-H21: 1.080
C9-H22: 1.081
C10-H23: 1.081
C11-H24: 1.081
C12-H25: 1.082
C13-H26: 1.083
C14-H27: 1.079
C14-H28: 1.080
C15-H29: 1.080
C15-H30: 1.079

angle: value (degrees)
C1-S2-C3: 98.8
S2-C3-N4: 110.5
S2-C3-C13: 109.0
N4-C3-C13: 112.9
C3-N4-C5: 122.1
N4-C5-O6: 122.7
N4-C5-C7: 115.8
O6-C5-C7: 121.6
C5-C7-C8: 117.3
C5-C7-C12: 123.1
C8-C7-C12: 119.6
C7-C8-C9: 120.2
C8-C9-C10: 120.1
C9-C10-C11: 119.9

CS[C@H](NC(=O)c1ccccc1)N(C)C:

bond: length (Å)
C1-S2: 1.799
S2-C3: 1.819
C3-N4: 1.453
N4-C5: 1.365
C5=O6: 1.219
C5-C7: 1.497
C7:C8: 1.394
C8:C9: 1.388
C9:C10: 1.392
C10:C11: 1.390
C11:C12: 1.390
C3-N13: 1.442
N13-C14: 1.457
N13-C15: 1.452
C12:C7: 1.395
C1-H16: 1.085
C1-H17: 1.087
C1-H18: 1.087
C3-H19: 1.088
N4-H20: 1.005
C8-H21: 1.080
C9-H22: 1.081
C10-H23: 1.081
C11-H24: 1.081
C12-H25: 1.082
C14-H26: 1.098
C14-H27: 1.088
C14-H28: 1.089
C15-H29: 1.099
C15-H30: 1.088
C15-H31: 1.088

angle: value (degrees)
C1-S2-C3: 99.7
S2-C3-N4: 105.4
S2-C3-N13: 112.8
N4-C3-N13: 115.4
C3-N4-C5: 121.6
N4-C5-O6: 122.5
N4-C5-C7: 115.9
O6-C5-C7: 121.6
C5-C7-C8: 117.1
C5-C7-C12: 123.4
C8-C7-C12: 119.5
C7-C8-C9: 120.2
C8-C9-C10: 120.1
C9-C10-C11: 119.9